Bond lengths and angles (computed, gas phase, atoms numbered as in the SMILES, hydrogens last)

C[Si](C)(C)N1CC[C@@H]2C[C@@H](CC(=O)[C@H]3CC[C@H]4CC[C@@H]4C3)C[C@@H]21:

| bond | length (Å) |
| --- | --- |
| C1-Si2 | 1.865 |
| Si2-C3 | 1.866 |
| Si2-C4 | 1.874 |
| Si2-N5 | 1.723 |
| N5-C6 | 1.465 |
| C6-C7 | 1.523 |
| C7-C8 | 1.525 |
| C8-C9 | 1.546 |
| C9-C10 | 1.535 |
| C10-C11 | 1.515 |
| C11-C12 | 1.517 |
| C12=O13 | 1.214 |
| C12-C14 | 1.517 |
| C14-C15 | 1.544 |
| C15-C16 | 1.541 |
| C16-C17 | 1.507 |
| C17-C18 | 1.544 |
| C18-C19 | 1.559 |
| C19-C20 | 1.543 |
| C20-C21 | 1.507 |
| C10-C22 | 1.525 |
| C22-C23 | 1.528 |
| C23-N5 | 1.471 |
| C23-C8 | 1.552 |
| C21-C14 | 1.556 |
| C20-C17 | 1.525 |
| C1-H24 | 1.091 |
| C1-H25 | 1.091 |
| C1-H26 | 1.091 |
| C3-H27 | 1.091 |
| C3-H28 | 1.091 |
| C3-H29 | 1.092 |
| C4-H30 | 1.092 |
| C4-H31 | 1.092 |
| C4-H32 | 1.092 |
| C6-H33 | 1.096 |
| C6-H34 | 1.091 |
| C7-H35 | 1.090 |
| C7-H36 | 1.092 |
| C8-H37 | 1.089 |
| C9-H38 | 1.094 |
| C9-H39 | 1.090 |
| C10-H40 | 1.091 |
| C11-H41 | 1.094 |
| C11-H42 | 1.096 |
| C14-H43 | 1.095 |
| C15-H44 | 1.091 |
| C15-H45 | 1.094 |
| C16-H46 | 1.090 |
| C16-H47 | 1.092 |
| C17-H48 | 1.098 |
| C18-H49 | 1.090 |
| C18-H50 | 1.088 |
| C19-H51 | 1.091 |
| C19-H52 | 1.088 |
| C20-H53 | 1.095 |
| C21-H54 | 1.092 |
| C21-H55 | 1.093 |
| C22-H56 | 1.096 |
| C22-H57 | 1.089 |
| C23-H58 | 1.094 |

| angle | value (degrees) |
| --- | --- |
| C1-Si2-C3 | 110.6 |
| C1-Si2-C4 | 108.6 |
| C1-Si2-N5 | 108.6 |
| C3-Si2-C4 | 108.6 |
| C3-Si2-N5 | 108.5 |
| C4-Si2-N5 | 112.0 |
| Si2-N5-C6 | 121.3 |
| Si2-N5-C23 | 122.1 |
| C6-N5-C23 | 110.0 |
| N5-C6-C7 | 104.1 |
| C6-C7-C8 | 102.5 |
| C7-C8-C9 | 114.2 |
| C7-C8-C23 | 103.9 |
| C9-C8-C23 | 105.1 |

C[Si](C)(C)N1CC[C@@H]2C[C@@H]2C1:

| bond | length (Å) |
| --- | --- |
| C1-Si2 | 1.873 |
| Si2-C3 | 1.866 |
| Si2-C4 | 1.865 |
| Si2-N5 | 1.726 |
| N5-C6 | 1.456 |
| C6-C7 | 1.524 |
| C7-C8 | 1.520 |
| C8-C9 | 1.507 |
| C9-C10 | 1.498 |
| C10-C11 | 1.511 |
| C11-N5 | 1.453 |
| C10-C8 | 1.510 |
| C1-H12 | 1.092 |
| C1-H13 | 1.092 |
| C1-H14 | 1.092 |
| C3-H15 | 1.090 |
| C3-H16 | 1.092 |
| C3-H17 | 1.091 |
| C4-H18 | 1.091 |
| C4-H19 | 1.090 |
| C4-H20 | 1.092 |
| C6-H21 | 1.090 |
| C6-H22 | 1.100 |
| C7-H23 | 1.091 |
| C7-H24 | 1.092 |
| C8-H25 | 1.081 |
| C9-H26 | 1.080 |
| C9-H27 | 1.081 |
| C10-H28 | 1.082 |
| C11-H29 | 1.101 |
| C11-H30 | 1.091 |

| angle | value (degrees) |
| --- | --- |
| C1-Si2-C3 | 108.5 |
| C1-Si2-C4 | 108.9 |
| C1-Si2-N5 | 112.7 |
| C3-Si2-C4 | 110.0 |
| C3-Si2-N5 | 108.4 |
| C4-Si2-N5 | 108.3 |
| Si2-N5-C6 | 121.0 |
| Si2-N5-C11 | 121.8 |
| C6-N5-C11 | 110.4 |
| N5-C6-C7 | 110.7 |
| C6-C7-C8 | 111.8 |
| C7-C8-C9 | 119.5 |
| C7-C8-C10 | 119.5 |
| C9-C8-C10 | 59.5 |

C[Si](C)(C)N1CC[C@@H]2CCCC[C@H]2C1:

| bond | length (Å) |
| --- | --- |
| C1-Si2 | 1.866 |
| Si2-C3 | 1.873 |
| Si2-C4 | 1.866 |
| Si2-N5 | 1.728 |
| N5-C6 | 1.456 |
| C6-C7 | 1.523 |
| C7-C8 | 1.523 |
| C8-C9 | 1.524 |
| C9-C10 | 1.525 |
| C10-C11 | 1.526 |
| C11-C12 | 1.526 |
| C12-C13 | 1.524 |
| C13-C14 | 1.523 |
| C14-N5 | 1.456 |
| C13-C8 | 1.528 |
| C1-H15 | 1.092 |
| C1-H16 | 1.091 |
| C1-H17 | 1.090 |
| C3-H18 | 1.092 |
| C3-H19 | 1.092 |
| C3-H20 | 1.092 |
| C4-H21 | 1.091 |
| C4-H22 | 1.092 |
| C4-H23 | 1.090 |
| C6-H24 | 1.102 |
| C6-H25 | 1.090 |
| C7-H26 | 1.093 |
| C7-H27 | 1.094 |
| C8-H28 | 1.100 |
| C9-H29 | 1.093 |
| C9-H30 | 1.095 |
| C10-H31 | 1.091 |
| C10-H32 | 1.094 |
| C11-H33 | 1.091 |
| C11-H34 | 1.094 |
| C12-H35 | 1.093 |
| C12-H36 | 1.096 |
| C13-H37 | 1.097 |
| C14-H38 | 1.091 |
| C14-H39 | 1.103 |

| angle | value (degrees) |
| --- | --- |
| C1-Si2-C3 | 108.8 |
| C1-Si2-C4 | 109.9 |
| C1-Si2-N5 | 108.4 |
| C3-Si2-C4 | 108.5 |
| C3-Si2-N5 | 112.7 |
| C4-Si2-N5 | 108.5 |
| Si2-N5-C6 | 120.6 |
| Si2-N5-C14 | 120.2 |
| C6-N5-C14 | 111.5 |
| N5-C6-C7 | 111.0 |
| C6-C7-C8 | 110.9 |
| C7-C8-C9 | 112.8 |
| C7-C8-C13 | 110.1 |
| C9-C8-C13 | 110.8 |

C[Si](C)(C)N1CC[C@@H]2NC[C@@H]3CCN[C@@]321:

| bond | length (Å) |
| --- | --- |
| C1-Si2 | 1.867 |
| Si2-C3 | 1.869 |
| Si2-C4 | 1.867 |
| Si2-N5 | 1.729 |
| N5-C6 | 1.489 |
| C6-C7 | 1.554 |
| C7-C8 | 1.508 |
| C8-N9 | 1.449 |
| N9-C10 | 1.484 |
| C10-C11 | 1.575 |
| C11-C12 | 1.524 |
| C12-C13 | 1.523 |
| C13-N14 | 1.458 |
| N14-C15 | 1.475 |
| C15-N5 | 1.447 |
| C15-C8 | 1.528 |
| C15-C11 | 1.541 |
| C1-H16 | 1.090 |
| C1-H17 | 1.091 |
| C1-H18 | 1.092 |
| C3-H19 | 1.091 |
| C3-H20 | 1.090 |
| C3-H21 | 1.092 |
| C4-H22 | 1.091 |
| C4-H23 | 1.091 |
| C4-H24 | 1.091 |
| C6-H25 | 1.091 |
| C6-H26 | 1.094 |
| C7-H27 | 1.092 |
| C7-H28 | 1.087 |
| C8-H29 | 1.095 |
| N9-H30 | 1.015 |
| C10-H31 | 1.089 |
| C10-H32 | 1.090 |
| C11-H33 | 1.088 |
| C12-H34 | 1.089 |
| C12-H35 | 1.091 |
| C13-H36 | 1.090 |
| C13-H37 | 1.098 |
| N14-H38 | 1.009 |

| angle | value (degrees) |
| --- | --- |
| C1-Si2-C3 | 108.7 |
| C1-Si2-C4 | 109.6 |
| C1-Si2-N5 | 109.4 |
| C3-Si2-C4 | 108.9 |
| C3-Si2-N5 | 114.0 |
| C4-Si2-N5 | 106.2 |
| Si2-N5-C6 | 120.4 |
| Si2-N5-C15 | 126.2 |
| C6-N5-C15 | 106.4 |
| N5-C6-C7 | 106.6 |
| C6-C7-C8 | 99.7 |
| C7-C8-N9 | 127.4 |
| C7-C8-C15 | 102.4 |
| N9-C8-C15 | 106.3 |

C[Si](C)(C)N1CC[C@@H]2NC[C@@H]3CCN[C@]321:

| bond | length (Å) |
| --- | --- |
| C1-Si2 | 1.870 |
| Si2-C3 | 1.875 |
| Si2-C4 | 1.870 |
| Si2-N5 | 1.737 |
| N5-C6 | 1.471 |
| C6-C7 | 1.521 |
| C7-C8 | 1.510 |
| C8-N9 | 1.490 |
| N9-C10 | 1.484 |
| C10-C11 | 1.507 |
| C11-C12 | 1.511 |
| C12-C13 | 1.546 |
| C13-N14 | 1.486 |
| N14-C15 | 1.452 |
| C15-N5 | 1.479 |
| C15-C8 | 1.540 |
| C15-C11 | 1.532 |
| C1-H16 | 1.093 |
| C1-H17 | 1.091 |
| C1-H18 | 1.087 |
| C3-H19 | 1.092 |
| C3-H20 | 1.090 |
| C3-H21 | 1.092 |
| C4-H22 | 1.092 |
| C4-H23 | 1.091 |
| C4-H24 | 1.090 |
| C6-H25 | 1.088 |
| C6-H26 | 1.098 |
| C7-H27 | 1.090 |
| C7-H28 | 1.091 |
| C8-H29 | 1.089 |
| N9-H30 | 1.010 |
| C10-H31 | 1.089 |
| C10-H32 | 1.095 |
| C11-H33 | 1.097 |
| C12-H34 | 1.089 |
| C12-H35 | 1.088 |
| C13-H36 | 1.092 |
| C13-H37 | 1.089 |
| N14-H38 | 1.008 |

| angle | value (degrees) |
| --- | --- |
| C1-Si2-C3 | 109.2 |
| C1-Si2-C4 | 106.3 |
| C1-Si2-N5 | 113.5 |
| C3-Si2-C4 | 106.1 |
| C3-Si2-N5 | 113.6 |
| C4-Si2-N5 | 107.5 |
| Si2-N5-C6 | 116.7 |
| Si2-N5-C15 | 131.8 |
| C6-N5-C15 | 110.7 |
| N5-C6-C7 | 104.1 |
| C6-C7-C8 | 101.3 |
| C7-C8-N9 | 111.9 |
| C7-C8-C15 | 105.4 |
| N9-C8-C15 | 103.2 |

C[Si](C)(C)N1CC[C@@H]2NC[C@H]3CCN[C@@]321:

| bond | length (Å) |
| --- | --- |
| C1-Si2 | 1.872 |
| Si2-C3 | 1.872 |
| Si2-C4 | 1.868 |
| Si2-N5 | 1.721 |
| N5-C6 | 1.501 |
| C6-C7 | 1.574 |
| C7-C8 | 1.506 |
| C8-N9 | 1.460 |
| N9-C10 | 1.505 |
| C10-C11 | 1.538 |
| C11-C12 | 1.516 |
| C12-C13 | 1.571 |
| C13-N14 | 1.511 |
| N14-C15 | 1.475 |
| C15-N5 | 1.476 |
| C15-C8 | 1.535 |
| C15-C11 | 1.529 |
| C1-H16 | 1.090 |
| C1-H17 | 1.091 |
| C1-H18 | 1.092 |
| C3-H19 | 1.092 |
| C3-H20 | 1.092 |
| C3-H21 | 1.090 |
| C4-H22 | 1.091 |
| C4-H23 | 1.091 |
| C4-H24 | 1.092 |
| C6-H25 | 1.088 |
| C6-H26 | 1.092 |
| C7-H27 | 1.089 |
| C7-H28 | 1.087 |
| C8-H29 | 1.095 |
| N9-H30 | 1.016 |
| C10-H31 | 1.090 |
| C10-H32 | 1.087 |
| C11-H33 | 1.097 |
| C12-H34 | 1.088 |
| C12-H35 | 1.088 |
| C13-H36 | 1.091 |
| C13-H37 | 1.088 |
| N14-H38 | 1.012 |

| angle | value (degrees) |
| --- | --- |
| C1-Si2-C3 | 108.4 |
| C1-Si2-C4 | 107.3 |
| C1-Si2-N5 | 112.6 |
| C3-Si2-C4 | 108.9 |
| C3-Si2-N5 | 111.5 |
| C4-Si2-N5 | 108.0 |
| Si2-N5-C6 | 123.8 |
| Si2-N5-C15 | 130.5 |
| C6-N5-C15 | 102.6 |
| N5-C6-C7 | 108.0 |
| C6-C7-C8 | 96.8 |
| C7-C8-N9 | 135.4 |
| C7-C8-C15 | 101.5 |
| N9-C8-C15 | 110.6 |